Computed electron affinities of radicals (isolated molecules, 298.15 K, machine-learned potential, ±3 kJ/mol):

radical: anion | electron affinity (kJ/mol)
C=CC=C(C(=O)C(F)(F)F)c1ccc([NH])cc1: C=CC=C(C(=O)C(F)(F)F)c1ccc([NH-])cc1 | 220.2